# Molecules in contact, computed (isolated molecules, best geometry found, against the relaxed molecules far apart, machine-learned potential, ±0.1 kcal/mol)

pair: interaction energy (kcal/mol) | closest contact
- COC[C@@H](O)S with Clc1ccccc1 (chlorobenzene): -5.1 | H···C 2.73 Å
- O=CC[N+](=O)[O-] with CSC (dimethyl sulfide): -6.3 | O···H 2.57 Å
- CC(=S)OCCl with Nc1ccccc1 (aniline): -1.4 | H···C 2.69 Å
- C/N=C(/C)S with N#Cc1ccccc1 (benzonitrile): -6.0 | H···N 2.59 Å
- O=C=CCF with Cl (hydrogen chloride): -4.4 | F···H 1.96 Å
- Br/C=C/Br with c1ccsc1 (thiophene): -4.3 | H···C 2.73 Å
- C=CN1CC1 with C#N (hydrogen cyanide): -6.9 | N···H 2.03 Å
- COC(=O)CF with CC(=O)O (acetic acid): -6.0 | O···H 2.38 Å